Conformers of CP(C)C[C@](C)(CNO)N1CCCCC[C@@H]1CCO, computed (isolated molecules, atoms numbered as in the SMILES, hydrogens last, ±0.4 kJ/mol)

conformer	shape	relative energy (kJ/mol)
1	C1-P2-C4-C5 158°; P2-C4-C5-C6 58°; C4-C5-C7-N8 -55°; C5-C7-N8-O9 -164°; C7-N8-O9-H34 -124°	0.0
2	C1-P2-C4-C5 76°; P2-C4-C5-C6 151°; C4-C5-C7-N8 55°; C5-C7-N8-O9 174°; C7-N8-O9-H34 -124°	11.1
3	C1-P2-C4-C5 142°; P2-C4-C5-C6 47°; C4-C5-C7-N8 42°; C5-C7-N8-O9 82°; C7-N8-O9-H34 -112°	14.6
4	C1-P2-C4-C5 88°; P2-C4-C5-C6 0°; C4-C5-C7-N8 62°; C5-C7-N8-O9 -172°; C7-N8-O9-H34 -121°; hydrogen bond O19-H···N10 1.97 Å	18.4
5	C1-P2-C4-C5 163°; P2-C4-C5-C6 -61°; C4-C5-C7-N8 -46°; C5-C7-N8-O9 98°; C7-N8-O9-H34 -127°	20.4